Conformers (computed, gas phase, atoms numbered as in the SMILES, hydrogens last, machine-learned potential, ±0.4 kJ/mol)

CCO[C@H]1CCC[C@H](C#C[C@H]2OCCC[C@@H]2Oc2ccccc2)O1

| conformer | shape | energy above the lowest (kJ/mol) |
| --- | --- | --- |
| 1 | C1-C2-O3-C4 -179°; C2-O3-C4-C5 173°; C15-C16-O17-C18 166°; C16-O17-C18-C19 174°; O3 on C4 axial; C9 on C8 equatorial; C10 on C11 axial; O17 on C16 axial | 0.0 |
| 2 | C1-C2-O3-C4 -179°; C2-O3-C4-C5 174°; C15-C16-O17-C18 166°; C16-O17-C18-C19 175°; O3 on C4 axial; C9 on C8 equatorial; C10 on C11 axial; O17 on C16 axial | 1.0 |
| 3 | C1-C2-O3-C4 -80°; C2-O3-C4-C5 174°; C15-C16-O17-C18 166°; C16-O17-C18-C19 -6°; O3 on C4 axial; C9 on C8 equatorial; C10 on C11 axial; O17 on C16 axial | 5.3 |
| 4 | C1-C2-O3-C4 -84°; C2-O3-C4-C5 171°; C15-C16-O17-C18 77°; C16-O17-C18-C19 6°; O3 on C4 axial; C9 on C8 equatorial; C10 on C11 axial; O17 on C16 axial | 6.1 |
| 5 | C1-C2-O3-C4 -83°; C2-O3-C4-C5 171°; C15-C16-O17-C18 142°; C16-O17-C18-C19 1° | 18.5 |

CCO[C@H]1CCC[C@@H](C#C[C@H]2OCCC[C@H]2Oc2ccccc2)O1

| conformer | shape | energy above the lowest (kJ/mol) |
| --- | --- | --- |
| 1 | C1-C2-O3-C4 -81°; C2-O3-C4-C5 173°; C15-C16-O17-C18 -80°; C16-O17-C18-C19 -2°; O3 on C4 equatorial; C9 on C8 equatorial; C10 on C11 equatorial; O17 on C16 axial | 0.0 |
| 2 | C1-C2-O3-C4 -76°; C2-O3-C4-C5 177°; C15-C16-O17-C18 -168°; C16-O17-C18-C19 -169° | 4.1 |
| 3 | C1-C2-O3-C4 101°; C2-O3-C4-C5 176°; C15-C16-O17-C18 -77°; C16-O17-C18-C19 -6° | 4.4 |
| 4 | C1-C2-O3-C4 -105°; C2-O3-C4-C5 -71°; C15-C16-O17-C18 -150°; C16-O17-C18-C19 -133°; O3 on C4 equatorial; C9 on C8 equatorial; C10 on C11 equatorial; O17 on C16 axial | 4.7 |
| 5 | C1-C2-O3-C4 -75°; C2-O3-C4-C5 179°; C15-C16-O17-C18 -79°; C16-O17-C18-C19 178° | 5.9 |

NNc1ccc(/C(=N\c2nnccc2O)C(N)=O)cn1

| conformer | shape | energy above the lowest (kJ/mol) |
| --- | --- | --- |
| 1 | H21-N1-N2-C3 31°; N1-N2-C3-C4 -168°; C5-C6-C7-N8 37°; C7-N8-C9-N10 50°; C13-C14-O15-H28 176°; hydrogen bond O15-H···N8 2.17 Å | 0.0 |
| 2 | H21-N1-N2-C3 -99°; N1-N2-C3-C4 -21°; C5-C6-C7-N8 141°; C7-N8-C9-N10 -51°; C13-C14-O15-H28 -176°; hydrogen bond O15-H···N8 2.18 Å | 2.4 |
| 3 | H21-N1-N2-C3 -40°; N1-N2-C3-C4 -20°; C5-C6-C7-N8 36°; C7-N8-C9-N10 50°; C13-C14-O15-H28 175°; hydrogen bond O15-H···N8 2.17 Å | 3.8 |
| 4 | H21-N1-N2-C3 83°; N1-N2-C3-C4 166°; C5-C6-C7-N8 49°; C7-N8-C9-N10 -74°; C13-C14-O15-H28 -176°; hydrogen bond O15-H···N8 2.20 Å | 4.2 |

CS(=O)(=O)[C@H](O)n1nc(C(F)(F)F)cc1OC(F)(F)F

| conformer | shape | energy above the lowest (kJ/mol) |
| --- | --- | --- |
| 1 | C1-S2-C5-O6 -67°; S2-C5-O6-H25 -69°; S2-C5-N7-N8 86°; N8-C9-C10-F11 143°; C14-C15-O16-C17 -35° | 0.0 |
| 2 | C1-S2-C5-O6 46°; S2-C5-O6-H25 -92°; S2-C5-N7-N8 86°; N8-C9-C10-F11 -162°; C14-C15-O16-C17 -28°; hydrogen bond O6-H···N8 2.15 Å | 0.2 |
| 3 | C1-S2-C5-O6 158°; S2-C5-O6-H25 -41°; S2-C5-N7-N8 -98°; N8-C9-C10-F11 178°; C14-C15-O16-C17 45°; hydrogen bond O6-H···O4 2.21 Å | 0.7 |
| 4 | C1-S2-C5-O6 -67°; S2-C5-O6-H25 -68°; S2-C5-N7-N8 84°; N8-C9-C10-F11 -108°; C14-C15-O16-C17 7° | 1.4 |
| 5 | C1-S2-C5-O6 45°; S2-C5-O6-H25 -90°; S2-C5-N7-N8 83°; N8-C9-C10-F11 -151°; C14-C15-O16-C17 52°; hydrogen bond O6-H···N8 2.18 Å | 1.8 |

CCC[C@H](C#N)P(C)C

| conformer | shape | energy above the lowest (kJ/mol) |
| --- | --- | --- |
| 1 | C1-C2-C3-C4 180°; C2-C3-C4-C5 -63°; C3-C4-P7-C8 176° | 0.0 |
| 2 | C1-C2-C3-C4 -62°; C2-C3-C4-C5 -58°; C3-C4-P7-C8 176° | 1.2 |
| 3 | C1-C2-C3-C4 179°; C2-C3-C4-C5 -168°; C3-C4-P7-C8 178° | 3.9 |
| 4 | C1-C2-C3-C4 57°; C2-C3-C4-C5 -180°; C3-C4-P7-C8 172° | 4.6 |
| 5 | C1-C2-C3-C4 -176°; C2-C3-C4-C5 64°; C3-C4-P7-C8 -167° | 4.6 |

CC(=O)n1cc(OC(F)(F)F)cn1

| conformer | shape | energy above the lowest (kJ/mol) |
| --- | --- | --- |
| 1 | C1-C2-N4-C5 180°; C5-C6-O7-C8 -1°; C6-O7-C8-F9 -180° | 0.0 |
| 2 | C1-C2-N4-C5 180°; C5-C6-O7-C8 178°; C6-O7-C8-F9 -180° | 1.5 |
| 3 | C1-C2-N4-C5 0°; C5-C6-O7-C8 -1°; C6-O7-C8-F9 -180° | 24.5 |
| 4 | C1-C2-N4-C5 0°; C5-C6-O7-C8 180°; C6-O7-C8-F9 -60° | 26.6 |